# Interaction energies of CC#CCP and formamide (NC=O), P···O, computed (isolated molecules, molecules kept rigid in the shapes that they have in contact, zero with the same shapes far apart, from a machine-learned potential, ±0.004 eV)

{"distance_angstrom": 3.11, "energy_ev": -0.170}
{"distance_angstrom": 3.31, "energy_ev": -0.258}
{"distance_angstrom": 3.51, "energy_ev": -0.280}
{"distance_angstrom": 3.71, "energy_ev": -0.266}
{"distance_angstrom": 3.91, "energy_ev": -0.237}
{"distance_angstrom": 4.21, "energy_ev": -0.184}
{"distance_angstrom": 4.51, "energy_ev": -0.137}
{"distance_angstrom": 5.01, "energy_ev": -0.080}
{"distance_angstrom": 5.51, "energy_ev": -0.045}
{"distance_angstrom": 6.51, "energy_ev": -0.015}
{"distance_angstrom": 7.51, "energy_ev": -0.005}
{"distance_angstrom": 9.51, "energy_ev": 0.000}